# Calculated electron affinities of radicals (gas phase, 298.15 K, ±2 kJ/mol)

{"radical": "CSCNC(=O)OCC[NH]", "anion": "CSCNC(=O)OCC[NH-]", "electron_affinity_kj_per_mol": 106}
{"radical": "CSCNC(=O)O[CH]C(=O)O", "anion": "CSCNC(=O)O[CH-]C(=O)O", "electron_affinity_kj_per_mol": 202}
{"radical": "CSCNC(=O)O[CH]C=O", "anion": "CSCNC(=O)O[CH-]C=O", "electron_affinity_kj_per_mol": 204}
{"radical": "CS(=O)(=O)[CH]OC(=O)NCc1ccccc1", "anion": "CS(=O)(=O)[CH-]OC(=O)NCc1ccccc1", "electron_affinity_kj_per_mol": 204}
{"radical": "CS(=O)(=O)[CH]OC(=O)NCN", "anion": "CS(=O)(=O)[CH-]OC(=O)NCN", "electron_affinity_kj_per_mol": 215}
{"radical": "CS(=O)(=O)[CH]OC(=O)NCF", "anion": "CS(=O)(=O)[CH-]OC(=O)NCF", "electron_affinity_kj_per_mol": 219}
{"radical": "[CH2]C(=O)COC(=O)NCSC", "anion": "[CH2-]C(=O)COC(=O)NCSC", "electron_affinity_kj_per_mol": 228}
{"radical": "CS(=O)(=O)[CH]OC(=O)NC[N+](=O)[O-]", "anion": "CS(=O)(=O)[CH-]OC(=O)NC[N+](=O)[O-]", "electron_affinity_kj_per_mol": 235}
{"radical": "[CH2]S(=O)(=O)COC(=O)NCN", "anion": "[CH2-]S(=O)(=O)COC(=O)NCN", "electron_affinity_kj_per_mol": 251}
{"radical": "[CH2]S(=O)(=O)COC(=O)NCF", "anion": "[CH2-]S(=O)(=O)COC(=O)NCF", "electron_affinity_kj_per_mol": 251}
{"radical": "[CH2]S(=O)(=O)COC(=O)NCc1ccccc1", "anion": "[CH2-]S(=O)(=O)COC(=O)NCc1ccccc1", "electron_affinity_kj_per_mol": 254}
{"radical": "[CH2]S(=O)(=O)COC(=O)NC[N+](=O)[O-]", "anion": "[CH2-]S(=O)(=O)COC(=O)NC[N+](=O)[O-]", "electron_affinity_kj_per_mol": 261}
{"radical": "CSC[N]C(=O)OCN", "anion": "CSC[N-]C(=O)OCN", "electron_affinity_kj_per_mol": 287}
{"radical": "CSC[N]C(=O)OCC(C)C", "anion": "CSC[N-]C(=O)OCC(C)C", "electron_affinity_kj_per_mol": 287}
{"radical": "CSC[N]C(=O)OCCN", "anion": "CSC[N-]C(=O)OCCN", "electron_affinity_kj_per_mol": 289}
{"radical": "CSC[N]C(=O)OCC(C)=O", "anion": "CSC[N-]C(=O)OCC(C)=O", "electron_affinity_kj_per_mol": 315}
{"radical": "CSC[N]C(=O)OCC(=O)O", "anion": "CSC[N-]C(=O)OCC(=O)O", "electron_affinity_kj_per_mol": 316}
{"radical": "CSC[N]C(=O)OCC=O", "anion": "CSC[N-]C(=O)OCC=O", "electron_affinity_kj_per_mol": 318}
{"radical": "CSC[N]C(=O)OCC(F)(F)F", "anion": "CSC[N-]C(=O)OCC(F)(F)F", "electron_affinity_kj_per_mol": 321}
{"radical": "CSC[N]C(=O)OCBr", "anion": "CSC[N-]C(=O)OCBr", "electron_affinity_kj_per_mol": 328}
{"radical": "CS(=O)(=O)COC(=O)[N]Cc1ccccc1", "anion": "CS(=O)(=O)COC(=O)[N-]Cc1ccccc1", "electron_affinity_kj_per_mol": 339}
{"radical": "CS(=O)(=O)COC(=O)[N]CN", "anion": "CS(=O)(=O)COC(=O)[N-]CN", "electron_affinity_kj_per_mol": 347}
{"radical": "CS(=O)(=O)COC(=O)[N]CF", "anion": "CS(=O)(=O)COC(=O)[N-]CF", "electron_affinity_kj_per_mol": 367}
{"radical": "CSCNC(=O)OCC([O])=O", "anion": "CSCNC(=O)OCC(=O)[O-]", "electron_affinity_kj_per_mol": 389}
{"radical": "CS(=O)(=O)COC(=O)[N]C[N+](=O)[O-]", "anion": "CS(=O)(=O)COC(=O)[N-]C[N+](=O)[O-]", "electron_affinity_kj_per_mol": 412}